## Effects of one substituent, computed (isolated molecules, 298.15 K, machine-learned potential, ±2 kJ/mol)

### Bond dissociation enthalpy

substituent  molecule             product                       bond dissociation enthalpy (kJ/mol)
acetoxy      CC(=O)OC(O)C(=O)OCF  CC(=O)OC(O)C(=O)O[CH]F + [H]  424
methoxy      COC(O)C(=O)OCF       COC(O)C(=O)O[CH]F + [H]       426
mercapto     O=C(OCF)C(O)S        O=C(O[CH]F)C(O)S + [H]        427
fluoro       O=C(OCF)C(O)F        O=C(O[CH]F)C(O)F + [H]        428
carboxy      O=C(O)C(O)C(=O)OCF   O=C(O)C(O)C(=O)O[CH]F + [H]   431

substituent   molecule                product                         bond dissociation enthalpy (kJ/mol)
formyl        CC(C)(C)C(CC=O)CC=O     CC(C)(C)[CH]CC=O + [CH2]C=O     332
carboxy       CC(C)(C)C(CC=O)CC(=O)O  CC(C)(C)[CH]CC=O + [CH2]C(=O)O  346
chloromethyl  CC(C)(C)C(CC=O)CCCl     CC(C)(C)[CH]CC=O + [CH2]CCl     357
allyl         C=CCCC(CC=O)C(C)(C)C    [CH2]CC=C + CC(C)(C)[CH]CC=O    358
H             CC(CC=O)C(C)(C)C        [CH3] + CC(C)(C)[CH]CC=O        364

### Deprotonation enthalpy

substituent      molecule         product              deprotonation enthalpy (kJ/mol)
formyl           CCCOCC=O         CCCO[CH-]C=O         1514
acetyl           CCCOCC(C)=O      CCCO[CH-]C(C)=O      1527
carboxy          CCCOCC(=O)O      CCCO[CH-]C(=O)O      1540
methylsulfonyl   CCCOCS(C)(=O)=O  CCCO[CH-]S(C)(=O)=O  1541
methoxycarbonyl  CCCOCC(=O)OC     CCCO[CH-]C(=O)OC     1550